A distorted molecule, calculated positions (bohr) and forces (hartree/bohr, ±0.00018). Atoms in the order of the SMILES, hydrogens last

C/C=N/N

Energy above the relaxed shape: 0.0616 hartree

atom  x (bohr)  y (bohr)  z (bohr)  Fx (hartree/bohr)  Fy (hartree/bohr)  Fz (hartree/bohr)
C1    -1.237    1.820     -1.857    0.1320             0.0237             -0.0426
C2    0.202     0.557     0.092     -0.0395            -0.0219            0.0051
N3    0.562     -1.836    -0.230    0.0193             0.0198             0.0521
N4    1.592     -2.859    2.073     0.0465             -0.0231            -0.1483
H5    -2.743    2.815     -1.728    -0.1123            0.0529             0.0389
H6    -0.003    3.449     -2.564    -0.0036            -0.0108            0.0099
H7    -1.344    0.927     -3.577    -0.0047            -0.0409            -0.0334
H8    0.330     1.539     1.930     0.0100             -0.0078            -0.0068
H9    1.358     -4.639    1.925     -0.0071            -0.0516            0.0125
H10   1.141     -1.978    3.453     -0.0407            0.0595             0.1126